Bonds broken and formed, computed (gas phase, 298.15 K, bond dissociation enthalpies in kJ/mol, ±2 kJ/mol)

CC(=O)Nc1coc(Br)n1 + methane, C -> CC(=O)Nc1coc(C)n1 + hydrogen bromide, Br: ΔH -51 kJ/mol
  broken: C-Br in CC(=O)Nc1coc(Br)n1 353, C-H in methane, C 438
  formed: C-C in CC(=O)Nc1coc(C)n1 477, Br-H in hydrogen bromide, Br 365